Tautomers, computed (isolated molecules, 298.15 K, ±1.2 to 3 kJ/mol):

| tautomer A | tautomer B | ΔH (A to B) (kJ/mol) | ΔG (A to B) (kJ/mol) | B at equilibrium (%) |
| --- | --- | --- | --- | --- |
| N#CC1CC(=O)N(C(F)(F)F)C1 | N#CC1C=C(O)N(C(F)(F)F)C1 | 92.9 | 93.5 | <1 |
| CS(=O)(=O)CC(=O)OO[N+](=O)[O-] | CS(=O)(=O)C=C(O)OO[N+](=O)[O-] | 61.5 | 63.8 | <1 |
| O=C(CCO)OC(=O)Cc1ccco1 | OCC=C(O)OC(O)=Cc1ccco1 | 145.3 | 147.9 | <1 |
| O=C(CCO)OC(=O)Cc1ccco1 | O=C(Cc1ccco1)OC(O)=CCO | 72.8 | 74.2 | <1 |
| O=C(CCO)OC(=O)Cc1ccco1 | O=C(CCO)OC(O)=Cc1ccco1 | 45.0 | 47.4 | <1 |
| CC(=O)Nc1nc2ccc(C#N)cc2[nH]1 | CC(O)=Nc1nc2cc(C#N)ccc2[nH]1 | 19.6 | 22.3 | <1 |
| CC(=O)Nc1nc2ccc(C#N)cc2[nH]1 | C=C(O)Nc1nc2ccc(C#N)cc2[nH]1 | 108.0 | 109.4 | <1 |
| CC(=O)Nc1nc2ccc(C#N)cc2[nH]1 | C=C(O)N=c1[nH]c2ccc(C#N)cc2[nH]1 | 122.2 | 123.8 | <1 |
| CC(=O)Nc1nc2ccc(C#N)cc2[nH]1 | C=C(O)Nc1nc2cc(C#N)ccc2[nH]1 | 112.8 | 113.8 | <1 |
| CCCCC(C=O)CNC(C)=O | CCCCC(=CO)CN=C(C)O | 83.2 | 86.3 | <1 |
| CCCCC(C=O)CNC(C)=O | C=C(O)NCC(=CO)CCCC | 134.6 | 139.5 | <1 |
| CCCCC(C=O)CNC(C)=O | CCCCC(=CO)CNC(C)=O | 21.6 | 24.6 | <1 |
| CCCCC(C=O)CNC(C)=O | C=C(O)NCC(C=O)CCCC | 114.7 | 118.1 | <1 |
| N=C(CS)c1cccs1 | NC(C=S)c1cccs1 | 43.8 | 44.1 | <1 |
| N=C(CS)c1cccs1 | NC(=CS)c1cccs1 | -3.4 | -3.7 | 82 |
| N#CC(=O)CCl | N#CC(O)=CCl | 7.7 | 10.8 | 1 |